## Electron affinities of radicals, calculated (isolated molecules, 298.15 K, from a machine-learned potential, ±2 kJ/mol)

| radical | anion | electron affinity (kJ/mol) |
| --- | --- | --- |
| C=CCOC(=O)[C](O)Cc1ccccc1 | C=CCOC(=O)[C-](O)Cc1ccccc1 | 131 |
| CCc1cccc(C[CH]C(=O)OC)c1 | CCc1cccc(C[CH-]C(=O)OC)c1 | 172 |
| CCC1[CH]C(=O)N(S)C1 | CCC1[CH-]C(=O)N(S)C1 | 180 |
| C=C[C](F)C=O | C=C[C-](F)C=O | 191 |
| CCC1CC(=O)N([S])C1 | CCC1CC(=O)N([S-])C1 | 199 |
| COC(=O)[C](Cl)CO | COC(=O)[C-](Cl)CO | 204 |
| CSC1=C2CCCCC2=C[N]1 | CSc1[n-]cc2c1CCCC2 | 204 |
| C#CC1C[CH]C(=O)C(C(F)(F)F)C1 | C#CC1C[CH-]C(=O)C(C(F)(F)F)C1 | 213 |
| [O]CCSCC1CCC1 | [O-]CCSCC1CCC1 | 217 |
| CC(C)c1cscc1C[O] | CC(C)c1cscc1C[O-] | 219 |
| C=CCC(Cl)CC[O] | C=CCC(Cl)CC[O-] | 224 |
| COC(=O)C(Cl)C[O] | COC(=O)C(Cl)C[O-] | 244 |
| C=CCOC(=O)C([O])Cc1ccccc1 | C=CCOC(=O)C([O-])Cc1ccccc1 | 252 |
| C#CC1CCC(=O)[C](C(F)(F)F)C1 | C#CC1CCC(=O)[C-](C(F)(F)F)C1 | 254 |
| [C]#CCC=Cc1cccc(C=O)c1 | [C-]#CCC=Cc1cccc(C=O)c1 | 314 |
| [C]#CC1CCC(=O)C(C(F)(F)F)C1 | [C-]#CC1CCC(=O)C(C(F)(F)F)C1 | 343 |